Distorted molecules, calculated positions (Å) and forces (kcal/mol/Å, ±0.2). Atoms in the order of the SMILES, hydrogens last

CC(C)C=C=CCN:

Energy above the relaxed shape: 121.4 kcal/mol

{"atoms": ["C", "C", "C", "C", "C", "C", "C", "N", "H", "H", "H", "H", "H", "H", "H", "H", "H", "H", "H", "H", "H"],
 "positions": [[0.356, 0.214, 1.987], [0.387, -1.202, 1.269], [-0.988, -1.876, 1.461], [0.98, -0.925, 0.027], [1.04, -0.053, -0.889], [1.169, 1.059, -1.536], [0.163, 1.787, -2.046], [-1.261, 1.384, -2.22], [0.025, 0.043, 3.012], [-0.532, 0.755, 1.409], [1.145, 0.873, 1.865], [0.94, -1.743, 1.786], [-1.79, -1.46, 1.036], [-1.231, -2.093, 2.472], [-0.888, -2.877, 0.981], [0.729, -2.129, -0.693], [2.164, 1.678, -1.61], [0.081, 2.81, -1.94], [0.228, 1.988, -3.131], [-1.162, 0.346, -2.562], [-1.445, 0.977, -1.196]],
 "forces": [[-108.5, -24.1, -25.8], [-115.0, 164.8, 10.6], [78.3, -64.8, -21.0], [-45.6, -163.2, -114.4], [14.5, 39.1, 12.8], [131.7, 3.7, 40.5], [-131.2, 61.0, -152.5], [4.8, -121.8, 95.3], [6.1, 11.7, 0.7], [35.7, -19.2, 32.4], [45.0, 16.3, 0.1], [125.5, -113.8, 103.8], [-66.1, 49.5, -41.6], [6.1, 4.6, 24.7], [-3.9, 10.5, 5.0], [29.8, 59.5, 36.9], [-33.7, -41.3, 5.8], [10.8, 53.6, 48.1], [35.3, -13.3, -12.0], [-7.9, 52.1, -4.1], [-11.8, 35.0, -45.4]]}

C#CCOC(=N)CCCl:

Energy above the relaxed shape: 161.1 kcal/mol

{"atoms": ["C", "C", "C", "O", "C", "N", "C", "C", "Cl", "H", "H", "H", "H", "H", "H", "H", "H"],
 "positions": [[1.307, 0.487, -3.724], [0.484, 0.269, -2.632], [-0.664, 0.319, -1.661], [0.266, 0.416, -0.432], [-0.645, 0.166, 0.555], [-1.985, 0.255, 0.449], [-0.115, 0.32, 1.933], [0.785, -0.829, 1.98], [0.026, -2.349, 1.998], [1.984, 0.366, -4.387], [-0.983, -0.644, -1.821], [-1.394, 1.156, -1.806], [-2.654, 0.063, 1.245], [0.604, 1.406, 1.865], [-0.588, 0.085, 2.631], [1.809, -0.932, 1.001], [1.471, -0.909, 2.924]],
 "forces": [[-238.5, -19.7, 279.2], [118.8, 59.1, -200.7], [109.7, 54.1, -36.2], [-113.3, -22.1, -0.2], [-124.1, 71.1, 64.7], [51.8, -25.3, -36.8], [259.1, 108.6, -277.6], [205.0, -28.6, 2.1], [-32.5, -37.2, -6.3], [99.5, -18.0, -94.5], [-42.5, -47.4, 18.8], [20.8, -22.0, 11.5], [49.6, 7.4, -15.7], [-53.8, -73.9, 20.1], [-202.9, -38.6, 244.0], [-77.7, 15.7, 63.1], [-29.1, 16.7, -35.6]]}

O=C(O)[C@H]1[C@@H]2[C@@H](c3ccc(C(F)(F)F)cc3)[C@H]12:

Energy above the relaxed shape: 29.2 kcal/mol

{"atoms": ["O", "C", "O", "C", "C", "C", "C", "C", "C", "C", "C", "F", "F", "F", "C", "C", "C", "H", "H", "H", "H", "H", "H", "H", "H", "H"],
 "positions": [[1.795, 0.821, -4.09], [1.417, -0.321, -4.138], [1.562, -1.099, -5.225], [0.796, -0.842, -2.986], [1.177, -0.665, -1.651], [-0.073, -1.043, -0.92], [-0.332, -0.406, 0.404], [0.434, -0.779, 1.513], [0.203, -0.209, 2.755], [-0.803, 0.742, 2.901], [-1.048, 1.325, 4.259], [-1.93, 2.327, 4.233], [0.08, 1.801, 4.802], [-1.523, 0.404, 5.111], [-1.575, 1.119, 1.812], [-1.335, 0.544, 0.567], [-0.134, -0.204, -2.154], [2.008, -0.555, -5.888], [0.462, -2.072, -3.245], [2.028, -0.083, -1.347], [-0.4, -2.079, -0.997], [1.217, -1.515, 1.394], [0.803, -0.497, 3.607], [-2.354, 1.857, 1.931], [-1.939, 0.835, -0.281], [-0.476, 0.801, -2.323]],
 "forces": [[13.2, 19.3, -17.0], [26.9, 49.1, -25.7], [-5.9, -3.6, 12.5], [-52.6, -227.1, -72.2], [44.0, 29.1, 62.3], [4.3, -4.0, -13.1], [0.6, 1.4, 0.8], [-0.8, 0.2, -0.7], [0.4, -0.6, 0.1], [-0.3, 0.0, -0.9], [-0.2, 0.2, 1.0], [0.2, -0.1, -0.2], [0.0, 0.0, -0.1], [0.1, 0.1, -0.1], [0.2, -0.3, -0.4], [-0.1, 0.1, 0.6], [-46.3, 60.4, 26.8], [-0.6, 1.2, 2.4], [20.3, 70.1, 11.8], [-2.8, 3.5, 7.8], [0.6, -1.6, -3.3], [0.4, -0.4, 0.0], [-0.2, 0.1, -0.3], [-0.1, -0.1, -0.1], [0.0, 0.1, -0.1], [-1.3, 2.9, 8.5]]}

OCCCSCCCl:

Energy above the relaxed shape: 5.7 kcal/mol

{"atoms": ["O", "C", "C", "C", "S", "C", "C", "Cl", "H", "H", "H", "H", "H", "H", "H", "H", "H", "H", "H"],
 "positions": [[-2.737, 0.815, -1.693], [-2.15, -0.345, -1.178], [-1.472, -0.043, 0.124], [-0.337, 0.959, -0.026], [1.085, 0.341, -0.924], [1.808, -0.721, 0.287], [2.654, 0.087, 1.342], [3.35, -0.982, 2.573], [-3.03, 0.67, -2.603], [-2.921, -1.09, -1.043], [-1.411, -0.808, -1.86], [-1.107, -0.965, 0.577], [-2.222, 0.394, 0.831], [-0.03, 1.29, 0.972], [-0.666, 1.803, -0.57], [2.521, -1.434, -0.256], [1.075, -1.311, 0.817], [3.479, 0.567, 0.82], [2.06, 0.801, 1.798]],
 "forces": [[-2.5, 18.7, -14.2], [6.9, -26.9, -11.2], [-13.1, 14.4, 15.5], [3.4, -17.7, 24.4], [1.0, 5.1, -13.9], [52.3, -14.6, 14.1], [12.3, -38.1, -51.7], [-1.2, -2.3, 3.0], [4.6, -1.1, 11.6], [-5.8, -8.9, 6.6], [-4.4, 10.2, 1.4], [-1.3, -1.3, -1.1], [11.6, -7.6, -11.2], [1.7, 1.7, -5.1], [-8.7, 21.8, -12.5], [-24.8, 21.5, 16.8], [-6.4, -5.5, 0.2], [-1.4, 0.5, 2.9], [-24.3, 30.2, 24.3]]}